Vibrations, computed (gas phase, harmonic)

CS(=O)(=O)[C@@H]1CCC[C@@H]2CNCN(C(F)(F)F)C[C@H]2C1, C12H21F3N2O2S

Harmonic vibrations (cm^-1): 33, 40, 59, 65, 96, 116, 134, 167, 182, 192, 214, 239, 260, 263, 296, 313, 328, 333, 354, 375, 395, 428, 431, 453, 468, 493, 509, 511, 541, 554, 600, 617, 632, 676, 706, 738, 786, 795, 812, 826, 875, 887, 921, 939, 954, 966, 969, 973, 994, 1027, 1054, 1062, 1072, 1079, 1107, 1118, 1132, 1154, 1158, 1168, 1179, 1196, 1205, 1232, 1252, 1254, 1270, 1288, 1308, 1318, 1327, 1334, 1344, 1351, 1359, 1360, 1366, 1382, 1387, 1392, 1395, 1407, 1416, 1422, 1429, 1437, 1462, 1463, 1488, 1492, 1492, 1495, 1498, 1504, 1514, 1517, 2990, 3012, 3023, 3030, 3030, 3035, 3042, 3052, 3058, 3063, 3066, 3070, 3074, 3078, 3087, 3090, 3109, 3140, 3168, 3179, 3559
Zero-point energy: 216.0 kcal/mol
Entropy at 298.15 K (vibrations below 60 cm^-1 counted as 60): 582.0 J/(mol K)
Rotational constants (GHz): 0.562, 0.178, 0.159

CS(=O)(=O)[C@@H]1CCC[C@H]2CNCN(C(F)(F)F)C[C@H]2C1, C12H21F3N2O2S

Harmonic vibrations (cm^-1): 34, 44, 51, 63, 78, 118, 144, 163, 184, 190, 205, 223, 240, 262, 286, 306, 319, 329, 349, 370, 376, 422, 432, 442, 456, 493, 505, 528, 568, 590, 599, 614, 632, 663, 691, 731, 767, 803, 816, 851, 868, 884, 908, 944, 962, 968, 976, 981, 985, 1002, 1034, 1049, 1080, 1086, 1107, 1122, 1139, 1148, 1161, 1172, 1186, 1208, 1216, 1235, 1237, 1264, 1271, 1282, 1297, 1302, 1326, 1335, 1342, 1348, 1354, 1364, 1370, 1381, 1385, 1397, 1398, 1402, 1412, 1422, 1437, 1449, 1461, 1465, 1486, 1490, 1497, 1504, 1506, 1511, 1518, 1527, 2990, 3006, 3018, 3026, 3029, 3031, 3042, 3049, 3055, 3059, 3064, 3066, 3074, 3080, 3092, 3112, 3120, 3130, 3167, 3180, 3572
Zero-point energy: 216.0 kcal/mol
Entropy at 298.15 K (vibrations below 60 cm^-1 counted as 60): 585.7 J/(mol K)
Rotational constants (GHz): 0.447, 0.223, 0.167

CC(=O)[C@@H]1C=C1C(C)C, C8H12O

Harmonic vibrations (cm^-1): 38, 45, 92, 127, 184, 225, 228, 244, 280, 320, 364, 467, 514, 607, 644, 681, 724, 865, 879, 935, 952, 973, 990, 997, 1029, 1056, 1118, 1126, 1156, 1204, 1214, 1335, 1349, 1377, 1397, 1405, 1423, 1473, 1483, 1494, 1496, 1507, 1516, 1760, 1854, 3019, 3039, 3039, 3040, 3091, 3107, 3118, 3118, 3123, 3126, 3164, 3304
Zero-point energy: 112.1 kcal/mol
Entropy at 298.15 K (vibrations below 60 cm^-1 counted as 60): 423.1 J/(mol K)
Rotational constants (GHz): 3.042, 1.004, 0.894

CN(C(N)=O)[C@@H]1C[C@@H]2[C@@H](S)C[C@@H](C(F)(F)F)[C@]21S, C10H15F3N2OS2

Harmonic vibrations (cm^-1): 34, 46, 63, 76, 106, 124, 138, 151, 167, 182, 222, 243, 247, 252, 263, 284, 305, 313, 339, 348, 391, 422, 459, 472, 508, 528, 541, 574, 585, 606, 627, 652, 668, 719, 784, 789, 797, 828, 869, 888, 912, 915, 935, 970, 998, 1025, 1060, 1074, 1090, 1112, 1117, 1139, 1154, 1161, 1186, 1206, 1208, 1235, 1248, 1254, 1261, 1276, 1292, 1310, 1320, 1330, 1339, 1377, 1402, 1435, 1440, 1470, 1488, 1492, 1505, 1531, 1641, 1755, 2687, 2693, 3006, 3035, 3061, 3084, 3087, 3101, 3107, 3114, 3145, 3170, 3173, 3585, 3700
Zero-point energy: 158.7 kcal/mol
Entropy at 298.15 K (vibrations below 60 cm^-1 counted as 60): 572.7 J/(mol K)
Rotational constants (GHz): 0.490, 0.286, 0.219